Computed conformers (isolated molecules, atoms numbered as in the SMILES, hydrogens last, ±0.1 kcal/mol)

CC(C)(C)/C=C/CONC(=O)c1nc(F)ns1:

| conformer | shape | relative energy (kcal/mol) |
| --- | --- | --- |
| 1 | C1-C2-C5-C6 -124°; C5-C6-C7-O8 109°; C6-C7-O8-N9 -51°; C7-O8-N9-C10 -60°; O8-N9-C10-O11 -10° | 0.00 |
| 2 | C1-C2-C5-C6 124°; C5-C6-C7-O8 118°; C6-C7-O8-N9 175°; C7-O8-N9-C10 86°; O8-N9-C10-O11 -14° | 1.75 |
| 3 | C1-C2-C5-C6 1°; C5-C6-C7-O8 110°; C6-C7-O8-N9 66°; C7-O8-N9-C10 90°; O8-N9-C10-O11 -14° | 2.15 |
| 4 | C1-C2-C5-C6 119°; C5-C6-C7-O8 -6°; C6-C7-O8-N9 -180°; C7-O8-N9-C10 -90°; O8-N9-C10-O11 16° | 2.83 |

CC(C)(C)/C=C\CONC(=O)c1nc(F)ns1:

| conformer | shape | relative energy (kcal/mol) |
| --- | --- | --- |
| 1 | C1-C2-C5-C6 -116°; C5-C6-C7-O8 116°; C6-C7-O8-N9 -66°; C7-O8-N9-C10 -77°; O8-N9-C10-O11 -2° | 0.00 |
| 2 | C1-C2-C5-C6 -177°; C5-C6-C7-O8 -129°; C6-C7-O8-N9 66°; C7-O8-N9-C10 78°; O8-N9-C10-O11 -2° | 0.01 |
| 3 | C1-C2-C5-C6 -176°; C5-C6-C7-O8 111°; C6-C7-O8-N9 173°; C7-O8-N9-C10 83°; O8-N9-C10-O11 -13° | 1.00 |
| 4 | C1-C2-C5-C6 -62°; C5-C6-C7-O8 123°; C6-C7-O8-N9 172°; C7-O8-N9-C10 -89°; O8-N9-C10-O11 15° | 1.91 |

CC(C)(C)/C=C/N1CC[C@@H](C(N)=O)[C@H]1S(C)(=O)=O:

| conformer | shape | relative energy (kcal/mol) |
| --- | --- | --- |
| 1 | C1-C2-C5-C6 118°; C5-C6-N7-C8 -12°; C9-C10-C11-N12 -151°; C10-C11-N12-H35 -24°; C10-C14-S15-C16 62° | 0.00 |
| 2 | C1-C2-C5-C6 -122°; C5-C6-N7-C8 -17°; C9-C10-C11-N12 38°; C10-C11-N12-H35 25°; C10-C14-S15-C16 165°; hydrogen bond N12-H···O18 2.14 Å | 0.79 |
| 3 | C1-C2-C5-C6 -123°; C5-C6-N7-C8 -7°; C9-C10-C11-N12 25°; C10-C11-N12-H35 27°; C10-C14-S15-C16 -79°; hydrogen bond N12-H···O17 2.27 Å | 0.92 |
| 4 | C1-C2-C5-C6 120°; C5-C6-N7-C8 157°; C9-C10-C11-N12 38°; C10-C11-N12-H35 170°; C10-C14-S15-C16 164°; hydrogen bond N12-H···O18 2.12 Å | 1.19 |
| 5 | C1-C2-C5-C6 119°; C5-C6-N7-C8 -18°; C9-C10-C11-N12 154°; C10-C11-N12-H35 -31°; C10-C14-S15-C16 156°; hydrogen bond N12-H···O18 1.99 Å | 1.30 |

CC(C)(C)/C=C\N1CC[C@@H](C(N)=O)[C@H]1S(C)(=O)=O:

| conformer | shape | relative energy (kcal/mol) |
| --- | --- | --- |
| 1 | C1-C2-C5-C6 88°; C5-C6-N7-C8 -62°; C9-C10-C11-N12 -152°; C10-C11-N12-H35 -25°; C10-C14-S15-C16 80°; hydrogen bond N12-H···O18 2.14 Å | 0.00 |
| 2 | C1-C2-C5-C6 -36°; C5-C6-N7-C8 -62°; C9-C10-C11-N12 -152°; C10-C11-N12-H35 -25°; C10-C14-S15-C16 79°; hydrogen bond N12-H···O17 2.14 Å | 0.01 |
| 3 | C1-C2-C5-C6 -156°; C5-C6-N7-C8 -59°; C9-C10-C11-N12 39°; C10-C11-N12-H35 25°; C10-C14-S15-C16 167°; hydrogen bond N12-H···O18 2.14 Å | 0.49 |
| 4 | C1-C2-C5-C6 -156°; C5-C6-N7-C8 -57°; C9-C10-C11-N12 156°; C10-C11-N12-H35 -32°; C10-C14-S15-C16 157°; hydrogen bond N12-H···O18 1.98 Å | 1.14 |

CC(C)(C)/C=C/c1cnc(CCNC=O)nc1Cl:

| conformer | shape | relative energy (kcal/mol) |
| --- | --- | --- |
| 1 | C1-C2-C5-C6 121°; C5-C6-C7-C8 -27°; N9-C10-C11-C12 -176°; C10-C11-C12-N13 -66°; C11-C12-N13-C14 -89° | 0.00 |
| 2 | C1-C2-C5-C6 121°; C5-C6-C7-C8 32°; N9-C10-C11-C12 171°; C10-C11-C12-N13 67°; C11-C12-N13-C14 99° | 0.01 |
| 3 | C1-C2-C5-C6 -122°; C5-C6-C7-C8 -33°; N9-C10-C11-C12 -4°; C10-C11-C12-N13 65°; C11-C12-N13-C14 91° | 0.26 |
| 4 | C1-C2-C5-C6 122°; C5-C6-C7-C8 33°; N9-C10-C11-C12 112°; C10-C11-C12-N13 67°; C11-C12-N13-C14 157°; hydrogen bond N13-H···N16 2.20 Å | 0.65 |
| 5 | C1-C2-C5-C6 -3°; C5-C6-C7-C8 -34°; N9-C10-C11-C12 112°; C10-C11-C12-N13 67°; C11-C12-N13-C14 158°; hydrogen bond N13-H···N16 2.20 Å | 0.69 |

CC(C)(C)/C=C/c1csnc1O:

| conformer | shape | relative energy (kcal/mol) |
| --- | --- | --- |
| 1 | C1-C2-C5-C6 121°; C5-C6-C7-C8 180°; N10-C11-O12-H25 0° | 0.00 |
| 2 | C1-C2-C5-C6 121°; C5-C6-C7-C8 0°; N10-C11-O12-H25 0° | 0.37 |
| 3 | C1-C2-C5-C6 119°; C5-C6-C7-C8 142°; N10-C11-O12-H25 172° | 3.86 |
| 4 | C1-C2-C5-C6 119°; C5-C6-C7-C8 34°; N10-C11-O12-H25 -171° | 4.73 |